Distorted molecules: calculated positions (Å) and forces (eV/Å, ±0.009); atoms in the order of the SMILES, hydrogens last

CC(=O)N[C@H]1CCC=C[C@@H]1Br

Energy above the relaxed shape: 0.363 eV

atom x y z Fx Fy Fz
C1 3.152 -0.052 -1.009 -0.048 -0.634 -0.069
C2 2.196 0.344 0.096 0.223 -0.702 -0.330
O3 2.562 0.490 1.240 0.229 0.361 0.615
N4 0.893 0.409 -0.257 -0.089 -0.209 -1.131
C5 -0.159 0.691 0.664 0.643 2.158 1.229
C6 -1.391 1.259 -0.064 0.769 0.514 0.695
C7 -1.982 0.222 -0.965 0.959 0.251 -1.636
C8 -2.008 -1.125 -0.402 -0.937 -2.063 -0.531
C9 -1.371 -1.490 0.689 1.711 -0.903 2.648
C10 -0.467 -0.536 1.484 -1.650 -0.520 -0.696
Br11 -1.385 -0.049 3.160 0.012 0.028 -0.106
H12 3.423 -1.116 -0.848 -0.163 0.574 -0.018
H13 2.695 0.013 -2.009 0.380 0.208 0.339
H14 4.074 0.524 -0.906 -0.255 0.010 -0.238
H15 0.640 0.148 -1.192 0.073 0.002 -0.109
H16 0.288 1.471 1.349 -0.698 -0.732 -0.539
H17 -2.114 1.491 0.705 -0.227 0.148 0.313
H18 -1.146 2.223 -0.571 -0.093 -0.895 0.228
H19 -1.419 0.178 -1.920 -0.102 0.007 0.239
H20 -2.949 0.505 -1.283 -1.186 0.354 -0.235
H21 -2.558 -1.950 -0.920 0.326 1.084 0.268
H22 -1.381 -2.524 1.144 -0.305 1.178 -0.935
H23 0.428 -1.004 1.840 0.429 -0.217 -0.002

N#C[C@H]1C(=O)N[C@@H]1[C@H]1CO1

Energy above the relaxed shape: 0.395 eV

atom x y z Fx Fy Fz
N1 2.798 -1.016 -2.348 -3.817 2.560 2.874
C2 1.950 -0.444 -1.693 4.946 -3.189 -3.619
C3 0.971 0.182 -0.906 -1.230 1.252 0.809
C4 -0.394 0.589 -1.667 2.511 -0.226 0.587
O5 -0.606 1.324 -2.559 -0.827 0.964 -1.193
N6 -1.054 -0.242 -0.873 -3.473 -1.062 0.737
C7 0.036 -0.726 -0.078 0.124 0.250 1.382
C8 -0.072 -0.418 1.424 0.582 -0.109 -1.154
C9 -0.787 0.745 1.904 -0.462 0.458 -0.006
O10 -1.344 -0.593 1.992 -0.397 0.391 0.010
H11 1.354 1.031 -0.321 0.024 -0.270 -0.260
H12 -2.078 -0.441 -0.791 1.481 0.302 -0.154
H13 0.217 -1.775 -0.182 0.152 -0.678 -0.286
H14 0.734 -0.807 2.024 0.275 -0.108 0.042
H15 -0.506 1.185 2.856 -0.081 -0.104 -0.115
H16 -1.285 1.418 1.192 0.193 -0.431 0.345

O=N[C@H](CBr)[C@H]1CO1

Energy above the relaxed shape: 2.100 eV

atom x y z Fx Fy Fz
O1 -1.149 2.317 1.808 5.548 -3.684 -3.038
N2 0.113 1.627 1.190 -5.024 2.579 2.375
C3 -0.190 0.294 0.565 -0.693 1.064 0.660
C4 0.574 -0.714 1.402 0.127 -0.027 0.184
Br5 0.314 -2.518 0.742 -0.015 0.038 -0.022
C6 0.296 0.370 -0.852 0.010 0.217 -0.135
C7 -0.436 -0.301 -1.922 -0.025 0.009 -0.016
O8 -0.541 1.113 -1.736 0.068 -0.095 0.035
H9 -1.266 0.127 0.602 0.028 -0.103 -0.057
H10 1.643 -0.522 1.377 -0.021 -0.008 -0.005
H11 0.224 -0.713 2.429 0.000 0.017 -0.026
H12 1.357 0.557 -0.975 0.012 -0.005 0.008
H13 0.095 -0.609 -2.813 0.005 0.003 0.031
H14 -1.325 -0.865 -1.673 -0.019 -0.003 0.006

CC#CC[C@H](O)[C@@H](O)C(=O)O

Energy above the relaxed shape: 4.414 eV

atom x y z Fx Fy Fz
C1 2.548 3.294 -0.242 -4.727 -1.633 8.137
C2 1.413 2.229 0.183 4.176 4.130 -2.387
C3 0.545 1.462 0.402 -3.256 -1.695 1.202
C4 -0.575 0.525 0.665 5.774 -0.658 -14.102
C5 0.085 -0.858 0.146 0.174 -3.155 5.773
O6 0.680 -0.941 -1.094 -7.664 -8.033 -1.243
C7 -0.913 -2.122 0.304 0.003 1.428 -0.281
O8 -1.442 -2.205 1.617 5.112 0.227 -0.075
C9 -2.121 -1.856 -0.606 2.344 -0.393 -1.344
O10 -3.205 -1.972 -0.133 -1.132 0.431 -1.143
O11 -1.777 -1.576 -1.939 -7.326 -1.178 2.316
H12 3.290 2.786 -0.606 4.380 -2.652 -1.779
H13 2.255 4.031 -0.843 -1.702 2.697 -2.397
H14 2.749 3.731 0.836 0.285 -0.585 -2.379
H15 -0.834 0.466 1.512 -3.660 -0.931 11.567
H16 -1.341 0.677 -0.081 -0.683 0.631 0.246
H17 0.968 -1.050 0.995 -2.102 0.288 -1.951
H18 1.184 -0.305 -0.990 8.416 9.593 -0.021
H19 -0.453 -3.084 -0.049 -0.005 0.949 0.461
H20 -2.334 -2.260 1.508 -4.052 -0.250 -0.382
H21 -0.907 -1.449 -2.009 5.646 0.790 -0.217

C=C/C=C/C=C\C=C/Oc1ccccc1

Energy above the relaxed shape: 10.405 eV

atom x y z Fx Fy Fz
C1 6.727 0.449 -1.782 -4.398 12.130 0.947
C2 5.474 0.984 -1.309 6.818 -23.363 -1.919
C3 4.424 -0.284 -1.089 10.189 3.291 -1.877
C4 3.263 0.029 -0.884 -7.596 4.937 1.156
C5 2.289 -0.944 -0.717 -7.930 0.468 1.252
C6 0.833 -0.729 -0.473 8.519 7.400 -2.173
C7 0.217 0.643 -0.348 0.917 -2.761 -0.162
C8 -1.124 0.617 -0.128 0.549 9.190 0.361
O9 -1.891 -0.337 -0.005 -4.572 -5.933 0.078
C10 -3.372 -0.320 0.637 8.118 -1.418 -3.633
C11 -3.253 0.329 1.753 -1.331 6.608 5.070
C12 -4.528 0.591 2.337 1.639 -2.502 -1.996
C13 -5.541 -0.198 1.774 -4.711 5.193 8.276
C14 -5.492 -0.980 0.798 8.144 -1.626 -3.909
C15 -4.157 -1.283 0.221 -3.770 0.586 -3.064
H16 7.210 -0.353 -1.605 2.379 -6.045 0.860
H17 7.393 1.407 -1.885 -0.480 -2.103 -0.392
H18 5.201 1.790 -1.280 -5.092 15.580 0.369
H19 4.722 -1.258 -1.316 0.940 -1.282 0.018
H20 3.084 1.186 -0.883 -0.495 -2.359 0.358
H21 2.484 -1.974 -0.709 0.998 -1.167 -0.080
H22 0.290 -1.440 -0.182 -4.165 -5.969 1.735
H23 0.920 1.490 -0.401 -1.256 -0.198 -0.074
H24 -1.765 1.744 -0.014 2.107 -2.724 -0.327
H25 -2.395 1.073 2.002 -1.291 -1.940 -0.489
H26 -4.759 1.150 3.181 0.117 1.026 1.287
H27 -6.547 -0.128 2.401 1.854 -0.076 -1.605
H28 -6.045 -1.675 0.516 -6.218 -5.176 -2.095
H29 -4.056 -1.723 -0.831 0.017 0.234 2.029

C1=N[C@H]1c1ccccc1

Energy above the relaxed shape: 0.372 eV

atom x y z Fx Fy Fz
C1 0.597 2.670 0.895 0.253 1.292 0.158
N2 -0.614 2.622 1.251 0.461 -0.029 -0.247
C3 0.288 1.369 1.374 -0.059 -1.516 0.961
C4 0.066 0.242 0.440 -0.277 -1.124 -1.296
C5 -0.389 0.451 -0.929 0.688 1.124 3.325
C6 -0.616 -0.624 -1.710 -0.602 0.123 -2.769
C7 -0.353 -1.923 -1.294 -0.486 0.455 -1.551
C8 0.116 -2.136 -0.060 0.821 -1.670 3.193
C9 0.314 -1.090 0.863 -0.763 1.810 -2.042
H10 1.325 3.399 0.521 -0.428 -0.386 0.069
H11 0.530 1.028 2.416 -0.155 0.628 -0.987
H12 -0.596 1.485 -1.204 0.001 -0.413 -0.307
H13 -0.970 -0.421 -2.755 0.277 -0.455 1.090
H14 -0.514 -2.733 -1.972 -0.089 -0.346 -0.215
H15 0.280 -3.185 0.298 -0.049 1.077 -0.423
H16 0.622 -1.213 1.860 0.405 -0.570 1.039

O=C1OC[C@H](c2ccc([N+](=O)[O-])cc2)[C@@H]1Cl

Energy above the relaxed shape: 2.559 eV

atom x y z Fx Fy Fz
O1 3.899 0.522 -2.880 -4.193 0.802 1.838
C2 2.754 0.672 -2.369 4.268 -1.636 -1.262
O3 1.770 1.362 -2.903 1.304 1.083 -2.224
C4 0.589 1.309 -2.202 0.571 1.804 3.271
C5 0.677 0.070 -1.383 2.077 -1.656 -1.424
C6 -0.137 -0.036 -0.210 -1.159 -5.182 3.258
C7 -1.109 0.795 0.204 0.378 2.148 -1.174
C8 -1.884 0.566 1.331 -1.554 -0.590 2.250
C9 -1.743 -0.620 2.107 2.306 1.307 -4.862
N10 -2.605 -0.871 3.119 -3.325 2.420 6.254
O11 -3.377 0.141 3.544 1.966 -2.958 -1.990
O12 -2.514 -1.878 3.847 0.129 0.411 -1.747
C13 -0.761 -1.628 1.654 -5.044 2.392 4.468
C14 -0.077 -1.404 0.618 4.582 3.080 -7.283
C15 2.213 0.003 -1.124 0.543 -0.632 1.166
Cl16 2.687 1.110 0.294 -0.319 -0.808 -0.887
H17 -0.193 1.293 -2.853 -2.109 0.090 -1.860
H18 0.520 2.230 -1.540 0.016 -0.967 -0.737
H19 0.538 -0.794 -2.122 -0.165 0.786 1.091
H20 -1.218 1.744 -0.375 -0.267 -0.780 0.776
H21 -2.651 1.329 1.638 0.926 -1.093 -0.315
H22 -0.752 -2.446 2.263 0.386 -2.382 1.114
H23 0.646 -2.154 0.214 -0.639 0.704 0.480
H24 2.661 -1.031 -0.935 -0.680 1.660 -0.201

C=CCC(=O)OC(=O)Cc1ccncc1

Energy above the relaxed shape: 1.424 eV

atom x y z Fx Fy Fz
C1 1.220 1.898 -1.770 -0.045 0.025 0.041
C2 -0.034 1.667 -1.389 0.080 -0.109 -0.056
C3 -0.718 2.434 -0.293 0.258 0.083 0.620
C4 -1.042 1.524 0.860 2.434 -0.373 6.737
O5 -0.459 1.569 2.174 -3.691 -0.327 -8.228
O6 -2.007 0.625 0.495 1.081 1.043 0.616
C7 -2.247 -0.515 1.261 -0.117 -0.515 0.396
O8 -3.375 -0.875 1.390 0.127 0.163 -0.098
C9 -1.034 -1.265 1.762 0.019 0.004 0.015
C10 0.052 -1.388 0.725 -0.025 0.005 -0.003
C11 -0.196 -2.008 -0.497 0.026 -0.002 -0.033
C12 0.829 -2.094 -1.430 -0.005 0.005 0.015
N13 2.059 -1.611 -1.230 -0.020 -0.014 -0.041
C14 2.287 -1.022 -0.056 -0.031 -0.002 0.048
C15 1.327 -0.886 0.943 0.065 0.020 0.035
H16 1.813 2.676 -1.307 -0.005 -0.021 0.006
H17 1.684 1.310 -2.548 -0.018 0.008 -0.004
H18 -0.609 0.878 -1.858 -0.002 0.003 0.004
H19 -1.656 2.857 -0.656 -0.046 -0.023 0.057
H20 -0.082 3.232 0.082 -0.028 -0.017 -0.031
H21 -1.399 -2.245 2.064 -0.016 0.019 -0.032
H22 -0.658 -0.747 2.642 -0.022 0.028 -0.029
H23 -1.170 -2.421 -0.725 -0.005 -0.003 0.001
H24 0.656 -2.574 -2.384 0.002 -0.002 -0.011
H25 3.285 -0.633 0.096 0.007 0.000 0.002
H26 1.571 -0.380 1.867 -0.023 0.002 -0.026